# Conformers (calculated, gas phase, atoms numbered as in the SMILES, hydrogens last, ±0.1 kcal/mol)

## N#C[C@@]1(F)CC[C@@H](S)[C@@H](B(O)O)N1

conformer,shape,energy above the lowest (kcal/mol)
1,C6-C7-S8-H19 86°; C7-C9-B10-O11 -175°; C9-B10-O11-H21 -177°; C9-B10-O12-H22 14°; C2 on C3 equatorial; F4 on C3 axial; S8 on C7 axial; B10 on C9 equatorial,0.00
2,C6-C7-S8-H19 79°; C7-C9-B10-O11 131°; C9-B10-O11-H21 178°; C9-B10-O12-H22 179°; C2 on C3 equatorial; F4 on C3 axial; S8 on C7 axial; B10 on C9 equatorial,2.29
3,C6-C7-S8-H19 -90°; C7-C9-B10-O11 -49°; C9-B10-O11-H21 -180°; C9-B10-O12-H22 178°; C2 on C3 equatorial; F4 on C3 axial; S8 on C7 axial; B10 on C9 equatorial,3.75
4,C6-C7-S8-H19 57°; C7-C9-B10-O11 103°; C9-B10-O11-H21 -11°; C9-B10-O12-H22 -1°,9.51

## N#C[C@@]1(F)CC[C@H](S)[C@@H](B(O)O)N1

conformer,shape,energy above the lowest (kcal/mol)
1,C6-C7-S8-H19 -66°; C7-C9-B10-O11 -30°; C9-B10-O11-H21 -2°; C9-B10-O12-H22 2°; C2 on C3 equatorial; F4 on C3 axial; S8 on C7 equatorial; B10 on C9 equatorial; hydrogen bond O12-H···N13 2.22 Å,0.00
2,C6-C7-S8-H19 -62°; C7-C9-B10-O11 105°; C9-B10-O11-H21 -5°; C9-B10-O12-H22 3°,2.24
3,C6-C7-S8-H19 -70°; C7-C9-B10-O11 67°; C9-B10-O11-H21 179°; C9-B10-O12-H22 179°; C2 on C3 equatorial; F4 on C3 axial; S8 on C7 equatorial; B10 on C9 equatorial,2.57
4,C6-C7-S8-H19 63°; C7-C9-B10-O11 -107°; C9-B10-O11-H21 177°; C9-B10-O12-H22 179°; C2 on C3 equatorial; F4 on C3 axial; S8 on C7 equatorial; B10 on C9 equatorial,3.70
5,C6-C7-S8-H19 -55°; C7-C9-B10-O11 -19°; C9-B10-O11-H21 -178°; C9-B10-O12-H22 -179°,3.79

## NC(=O)CC(=O)CC1CC1

conformer,shape,energy above the lowest (kcal/mol)
1,H11-N1-C2-O3 -167°; N1-C2-C4-C5 -57°; C2-C4-C5-O6 70°; C4-C5-C7-C8 62°; C5-C7-C8-C9 145°; hydrogen bond N1-H···O6 2.20 Å,0.00
2,H11-N1-C2-O3 -166°; N1-C2-C4-C5 -37°; C2-C4-C5-O6 33°; C4-C5-C7-C8 -168°; C5-C7-C8-C9 157°; hydrogen bond N1-H···O6 1.99 Å,0.23
3,H11-N1-C2-O3 166°; N1-C2-C4-C5 40°; C2-C4-C5-O6 -36°; C4-C5-C7-C8 59°; C5-C7-C8-C9 144°; hydrogen bond N1-H···O6 1.99 Å,0.46
4,H11-N1-C2-O3 165°; N1-C2-C4-C5 34°; C2-C4-C5-O6 -26°; C4-C5-C7-C8 72°; C5-C7-C8-C9 -87°; hydrogen bond N1-H···O6 1.97 Å,0.70
5,H11-N1-C2-O3 -9°; N1-C2-C4-C5 -41°; C2-C4-C5-O6 37°; C4-C5-C7-C8 89°; C5-C7-C8-C9 49°; hydrogen bond N1-H···O6 2.00 Å,1.47

## C=C[C@@H]1CN[C@@](C#Cn2nnc3c2[C@@H](/C=N/O)C3)(C(N)=O)[C@@H]1Cl

conformer,shape,energy above the lowest (kcal/mol)
1,C1-C2-C3-C4 -118°; C13-C14-C15-N16 -134°; C15-N16-O17-H33 -178°; N5-C6-C19-N20 -19°; C6-C19-N20-H36 0°,0.00
2,C1-C2-C3-C4 -118°; C13-C14-C15-N16 112°; C15-N16-O17-H33 180°; N5-C6-C19-N20 -22°; C6-C19-N20-H36 -174°,0.21
3,C1-C2-C3-C4 -11°; C13-C14-C15-N16 -134°; C15-N16-O17-H33 -179°; N5-C6-C19-N20 -21°; C6-C19-N20-H36 -174°,0.65
4,C1-C2-C3-C4 -10°; C13-C14-C15-N16 111°; C15-N16-O17-H33 180°; N5-C6-C19-N20 -22°; C6-C19-N20-H36 3°,1.26
5,C1-C2-C3-C4 -121°; C13-C14-C15-N16 113°; C15-N16-O17-H33 179°; N5-C6-C19-N20 -160°; C6-C19-N20-H36 20°; hydrogen bond N5-H···O21 2.15 Å,3.30

## C=C[C@@H]1CN[C@@](C#Cn2nnc3c2[C@H](/C=N/O)C3)(C(N)=O)[C@H]1Cl

conformer,shape,energy above the lowest (kcal/mol)
1,C1-C2-C3-C4 -122°; C13-C14-C15-N16 18°; C15-N16-O17-H33 -173°; N5-C6-C19-N20 9°; C6-C19-N20-H36 171°; hydrogen bond O17-H···O21 1.88 Å,0.00
2,C1-C2-C3-C4 117°; C13-C14-C15-N16 17°; C15-N16-O17-H33 -179°; N5-C6-C19-N20 4°; C6-C19-N20-H36 171°; hydrogen bond O17-H···O21 1.87 Å,1.87
3,C1-C2-C3-C4 -122°; C13-C14-C15-N16 -111°; C15-N16-O17-H33 -180°; N5-C6-C19-N20 11°; C6-C19-N20-H36 15°,4.06
4,C1-C2-C3-C4 -124°; C13-C14-C15-N16 8°; C15-N16-O17-H33 180°; N5-C6-C19-N20 -158°; C6-C19-N20-H36 -11°,4.81
5,C1-C2-C3-C4 -4°; C13-C14-C15-N16 135°; C15-N16-O17-H33 178°; N5-C6-C19-N20 15°; C6-C19-N20-H36 10°,5.24

## C=C[C@@H]1CN[C@@](C#Cn2nnc3c2[C@H](/C=N\O)C3)(C(N)=O)[C@@H]1Cl

conformer,shape,energy above the lowest (kcal/mol)
1,C1-C2-C3-C4 -121°; C13-C14-C15-N16 63°; C15-N16-O17-H33 -161°; N5-C6-C19-N20 -161°; C6-C19-N20-H36 19°; hydrogen bond N5-H···O21 2.10 Å; hydrogen bond O17-H···N5 1.93 Å,0.00
2,C1-C2-C3-C4 -10°; C13-C14-C15-N16 61°; C15-N16-O17-H33 -174°; N5-C6-C19-N20 -23°; C6-C19-N20-H36 -174°,0.45
3,C1-C2-C3-C4 -118°; C13-C14-C15-N16 -170°; C15-N16-O17-H33 -179°; N5-C6-C19-N20 -21°; C6-C19-N20-H36 0°,0.85
4,C1-C2-C3-C4 -118°; C13-C14-C15-N16 -39°; C15-N16-O17-H33 176°; N5-C6-C19-N20 -20°; C6-C19-N20-H36 -174°,2.40
5,C1-C2-C3-C4 -122°; C13-C14-C15-N16 -169°; C15-N16-O17-H33 -179°; N5-C6-C19-N20 -165°; C6-C19-N20-H36 21°; hydrogen bond N5-H···O21 2.19 Å,3.39